## Proton affinities, computed (isolated molecules, 298.15 K, from a machine-learned potential, ±2 kJ/mol)

### C=CC1CCC(=O)C(S)C1

ion formed: atom; proton affinity (kJ/mol)
- C=CC1CCC(=[OH+])C(S)C1: O; 836.1

### CSc1cccnc1-c1ccccc1

- CSc1ccc[nH+]c1-c1ccccc1: N; 959.7
- C[SH+]c1cccnc1-c1ccccc1: S; 848.8